Deprotonation enthalpies, calculated (isolated molecules, 298.15 K, from a machine-learned potential, ±0.6 kcal/mol)

CC(=O)NCNS(=O)(=O)c1cccc([N+](=O)[O-])c1:

ion formed: atom | deprotonation enthalpy (kcal/mol)
CC(=O)NC[N-]S(=O)(=O)c1cccc([N+](=O)[O-])c1: N | 328.4
CC(=O)[N-]CNS(=O)(=O)c1cccc([N+](=O)[O-])c1: N | 335.2
[CH2-]C(=O)NCNS(=O)(=O)c1cccc([N+](=O)[O-])c1: C | 354.0

CC(=O)NCNS(=O)(=O)c1ccccc1:

CC(=O)NC[N-]S(=O)(=O)c1ccccc1: N | 335.8
CC(=O)[N-]CNS(=O)(=O)c1ccccc1: N | 342.0
[CH2-]C(=O)NCNS(=O)(=O)c1ccccc1: C | 359.5

CC(=O)Nc1cccc(S(=O)(=O)NCBr)c1:

CC(=O)[N-]c1cccc(S(=O)(=O)NCBr)c1: N | 336.1
[CH2-]C(=O)Nc1cccc(S(=O)(=O)NCBr)c1: C | 356.4

CC(=O)Nc1cccc(S(=O)(=O)NCC(=O)O)c1:

CC(=O)Nc1cccc(S(=O)(=O)NCC(=O)[O-])c1: O | 318.8
CC(=O)Nc1cccc(S(=O)(=O)[N-]CC(=O)O)c1: N | 325.6
CC(=O)Nc1cccc(S(=O)(=O)N[CH-]C(=O)O)c1: C | 340.6
[CH2-]C(=O)Nc1cccc(S(=O)(=O)NCC(=O)O)c1: C | 354.1